# Geometry and vibrations, calculated (gas phase, Å, at the energy minimum)

## NC(=O)[C@@H]1CCCC[C@@H]1S, C7H13NOS

23
NC(=O)[C@@H]1CCCC[C@@H]1S
N -1.1097 2.0723 1.8309
C 0.0962 1.4966 1.5957
O 1.0190 1.5923 2.3857
C 0.2673 0.7588 0.2743
C -1.0101 0.5040 -0.5230
C -0.7063 -0.2255 -1.8292
C 0.0434 -1.5276 -1.5743
C 1.3240 -1.2619 -0.7911
C 1.0571 -0.5326 0.5221
S 0.1844 -1.6662 1.6650
H -1.2470 2.4916 2.7328
H -1.9119 1.8464 1.2765
H 0.9198 1.4078 -0.3236
H -1.5057 1.4511 -0.7463
H -1.6935 -0.1037 0.0762
H -0.0958 0.4208 -2.4670
H -1.6341 -0.4185 -2.3687
H 0.2825 -2.0177 -2.5183
H -0.5970 -2.2139 -1.0140
H 1.9832 -0.6292 -1.3931
H 1.8586 -2.1898 -0.5898
H 1.9956 -0.2773 1.0062
H 0.4799 -0.9779 2.7732

Frequencies (harmonic, cm-1): 39, 105, 148, 171, 240, 256, 280, 305, 334, 370, 437, 463, 486, 517, 591, 605, 690, 727, 804, 841, 862, 893, 928, 935, 966, 1042, 1059, 1081, 1099, 1110, 1122, 1170, 1225, 1242, 1266, 1310, 1319, 1330, 1335, 1373, 1382, 1392, 1396, 1403, 1486, 1495, 1498, 1510, 1627, 1750, 2706, 3002, 3021, 3023, 3026, 3035, 3074, 3082, 3087, 3093, 3116, 3607, 3746
Zero-point energy: 123.8 kcal/mol
Entropy at 298.15 K (vibrations below 60 cm^-1 counted as 60): 414.5 J/(mol K)
Rotational constants (GHz): 1.594, 0.969, 0.752

## NC(=O)[C@@H]1CCCC[C@H]1S, C7H13NOS

23
NC(=O)[C@@H]1CCCC[C@H]1S
N 2.3293 -1.7620 -1.0704
C 1.8831 -0.9014 -0.1173
O 2.6076 -0.4745 0.7634
C 0.4438 -0.4475 -0.2661
C 0.4239 0.9392 -0.9242
C -1.0012 1.4607 -1.0562
C -1.6945 1.4944 0.3001
C -1.6704 0.1220 0.9654
C -0.2435 -0.3984 1.0958
S -0.3117 -2.0373 1.8889
H 1.6815 -2.2552 -1.6535
H 3.2578 -2.1300 -0.9653
H -0.1023 -1.1529 -0.9009
H 0.9092 0.8875 -1.9001
H 1.0151 1.6188 -0.3055
H -1.5639 0.8114 -1.7337
H -0.9926 2.4553 -1.5038
H -1.1857 2.2150 0.9463
H -2.7252 1.8344 0.1934
H -2.2544 -0.5853 0.3675
H -2.1317 0.1632 1.9522
H 0.3324 0.2574 1.7490
H 0.9934 -2.1148 2.1750

Frequencies (harmonic, cm-1): 35, 92, 142, 155, 236, 260, 274, 307, 323, 346, 362, 432, 474, 504, 571, 640, 751, 761, 809, 845, 870, 888, 902, 953, 984, 1034, 1064, 1081, 1091, 1116, 1134, 1160, 1231, 1244, 1250, 1294, 1310, 1315, 1359, 1370, 1376, 1383, 1391, 1435, 1491, 1492, 1498, 1508, 1629, 1760, 2702, 3017, 3021, 3024, 3030, 3036, 3078, 3080, 3082, 3087, 3093, 3602, 3741
Zero-point energy: 123.7 kcal/mol
Entropy at 298.15 K (vibrations below 60 cm^-1 counted as 60): 419.6 J/(mol K)
Rotational constants (GHz): 1.381, 1.020, 0.677

## NC(=O)[C@@H]1CCCC[C@@H]1c1ccccc1, C13H17NO

32
NC(=O)[C@@H]1CCCC[C@@H]1c1ccccc1
N 2.3185 -0.0770 1.3881
C 0.9947 0.2056 1.5616
O 0.3559 -0.2716 2.4835
C 0.4059 1.1686 0.5451
C -0.3083 2.3487 1.2170
C -1.6475 1.9748 1.8444
C -2.5482 1.2764 0.8323
C -1.8603 0.0455 0.2513
C -0.5477 0.4319 -0.4289
C 0.1658 -0.7139 -1.1065
C 0.8912 -0.4772 -2.2760
C 1.6159 -1.4924 -2.8909
C 1.6252 -2.7700 -2.3414
C 0.9043 -3.0197 -1.1791
C 0.1815 -2.0011 -0.5662
H 2.7456 0.0955 0.4967
H 2.6838 -0.8376 1.9348
H 1.2326 1.5647 -0.0507
H 0.3517 2.7972 1.9617
H -0.4772 3.1052 0.4446
H -2.1313 2.8775 2.2209
H -1.4758 1.3118 2.6912
H -3.4895 0.9893 1.3023
H -2.7960 1.9692 0.0211
H -2.5039 -0.4484 -0.4792
H -1.6688 -0.6633 1.0576
H -0.7894 1.1668 -1.2053
H 0.8809 0.5146 -2.7122
H 2.1647 -1.2885 -3.7999
H 2.1842 -3.5632 -2.8173
H 0.9035 -4.0100 -0.7452
H -0.3621 -2.2092 0.3447

Frequencies (harmonic, cm-1): 20, 51, 68, 90, 156, 176, 224, 256, 277, 310, 335, 368, 407, 411, 460, 484, 509, 530, 581, 627, 632, 689, 712, 758, 782, 785, 802, 850, 861, 872, 915, 927, 932, 962, 989, 1006, 1016, 1023, 1052, 1060, 1078, 1096, 1100, 1115, 1139, 1167, 1172, 1203, 1209, 1236, 1264, 1272, 1305, 1316, 1324, 1335, 1348, 1360, 1372, 1388, 1396, 1410, 1450, 1485, 1486, 1489, 1494, 1505, 1533, 1629, 1631, 1651, 1755, 3003, 3011, 3016, 3036, 3043, 3048, 3073, 3076, 3098, 3110, 3160, 3180, 3189, 3200, 3207, 3586, 3718
Zero-point energy: 175.0 kcal/mol
Entropy at 298.15 K (vibrations below 60 cm^-1 counted as 60): 477.0 J/(mol K)
Rotational constants (GHz): 1.102, 0.442, 0.395

## NC(=O)[C@@H]1CCCC[C@H]1c1ccccc1, C13H17NO

32
NC(=O)[C@@H]1CCCC[C@H]1c1ccccc1
N 1.1947 1.0453 2.3438
C 1.3491 -0.1133 1.6413
O 2.4362 -0.6374 1.4845
C 0.0772 -0.7213 1.0773
C -0.0032 -2.2013 1.4487
C -1.2139 -2.8729 0.8136
C -1.2032 -2.6963 -0.6997
C -1.1422 -1.2203 -1.0735
C 0.0793 -0.5392 -0.4550
C 0.1935 0.9195 -0.8239
C -0.8715 1.8039 -0.6336
C -0.7356 3.1570 -0.9243
C 0.4709 3.6497 -1.4120
C 1.5373 2.7798 -1.6052
C 1.3978 1.4271 -1.3102
H 2.0387 1.5480 2.5590
H 0.3600 1.5865 2.2110
H -0.7932 -0.1954 1.4851
H 0.9159 -2.6813 1.1075
H -0.0309 -2.3045 2.5350
H -1.2263 -3.9325 1.0721
H -2.1314 -2.4369 1.2212
H -0.3299 -3.2080 -1.1142
H -2.0849 -3.1590 -1.1450
H -2.0537 -0.7252 -0.7261
H -1.1093 -1.0957 -2.1573
H 0.9764 -1.0473 -0.8221
H -1.8179 1.4369 -0.2570
H -1.5719 3.8256 -0.7740
H 0.5765 4.7007 -1.6405
H 2.4792 3.1522 -1.9827
H 2.2363 0.7558 -1.4437

Frequencies (harmonic, cm-1): 35, 47, 64, 79, 132, 168, 229, 254, 271, 302, 334, 368, 409, 411, 461, 486, 493, 533, 568, 627, 629, 641, 713, 753, 774, 793, 825, 861, 864, 875, 905, 927, 950, 977, 989, 1006, 1017, 1030, 1052, 1067, 1070, 1091, 1102, 1116, 1147, 1153, 1173, 1201, 1221, 1233, 1247, 1266, 1302, 1311, 1320, 1349, 1357, 1362, 1372, 1378, 1390, 1402, 1427, 1487, 1489, 1493, 1497, 1508, 1532, 1630, 1632, 1652, 1762, 3013, 3017, 3021, 3026, 3036, 3041, 3075, 3077, 3082, 3092, 3169, 3176, 3186, 3194, 3206, 3582, 3714
Zero-point energy: 174.8 kcal/mol
Entropy at 298.15 K (vibrations below 60 cm^-1 counted as 60): 481.4 J/(mol K)
Rotational constants (GHz): 0.956, 0.467, 0.373